Calculated positions (Å), molecules relaxed and distorted. Atoms in the order of the SMILES, hydrogens last

CC(=O)O/C=N/Cc1ccncc1

Relaxed:
23
positions
C -4.659 -1.353 0.366
C -3.713 -0.230 0.089
O -3.961 0.941 0.137
O -2.480 -0.733 -0.241
C -1.481 0.174 -0.482
N -0.370 -0.265 -0.868
C 0.658 0.732 -1.096
C 1.909 0.443 -0.306
C 2.142 -0.782 0.305
C 3.335 -0.972 0.993
N 4.289 -0.046 1.111
C 4.054 1.129 0.519
C 2.897 1.418 -0.190
H -4.292 -1.932 1.211
H -4.698 -2.017 -0.495
H -5.642 -0.952 0.582
H -1.758 1.210 -0.307
H 0.910 0.705 -2.158
H 0.317 1.749 -0.868
H 1.406 -1.570 0.247
H 3.534 -1.920 1.476
H 4.831 1.875 0.620
H 2.770 2.393 -0.642

6.298 eV higher:
23
positions
C -4.709 -1.212 0.493
C -3.775 -0.245 0.034
O -3.976 1.009 0.249
O -2.570 -0.721 -0.275
C -1.393 0.208 -0.559
N -0.389 -0.264 -0.810
C 0.551 0.768 -1.062
C 1.829 0.503 -0.072
C 2.139 -0.609 0.418
C 3.272 -1.021 1.010
N 4.261 -0.040 1.107
C 4.100 1.196 0.562
C 3.070 1.549 -0.224
H -4.364 -1.973 1.272
H -4.704 -2.019 -0.489
H -5.661 -1.015 0.617
H -1.882 1.185 -0.277
H 0.980 0.668 -2.106
H 0.271 1.932 -0.810
H 1.308 -1.708 0.270
H 3.381 -1.921 1.373
H 4.841 1.895 0.633
H 2.664 2.458 -0.648

CS(=O)(=O)[SiH2]CC1CCC1

0.481 eV higher:
24
positions
C 1.020 -1.456 3.622
S 0.109 -0.558 2.320
O 0.733 0.723 2.192
O -1.275 -0.642 2.663
Si 0.405 -1.650 0.387
C -0.803 -0.889 -0.784
C -0.576 0.616 -0.957
C 0.734 1.112 -1.665
C -0.076 2.174 -2.341
C -1.310 1.320 -2.152
H 2.088 -1.423 3.324
H 0.826 -0.902 4.483
H 0.604 -2.421 3.635
H 1.805 -1.480 0.012
H 0.067 -3.043 0.721
H -1.818 -1.074 -0.366
H -0.743 -1.379 -1.673
H -0.724 1.207 -0.043
H 1.545 1.383 -0.989
H 1.129 0.350 -2.352
H 0.213 2.405 -3.379
H -0.059 3.104 -1.776
H -1.505 0.634 -2.962
H -2.309 1.869 -1.867

Relaxed:
24
positions
C 1.014 -1.445 3.560
S 0.115 -0.565 2.310
O 0.721 0.742 2.187
O -1.290 -0.662 2.643
Si 0.384 -1.652 0.402
C -0.827 -0.859 -0.763
C -0.583 0.627 -0.979
C 0.742 1.086 -1.630
C -0.061 2.191 -2.353
C -1.334 1.348 -2.121
H 2.071 -1.442 3.306
H 0.843 -0.893 4.482
H 0.619 -2.454 3.639
H 1.800 -1.486 0.028
H 0.092 -3.065 0.706
H -1.830 -1.037 -0.367
H -0.761 -1.391 -1.718
H -0.728 1.173 -0.047
H 1.555 1.381 -0.971
H 1.101 0.339 -2.340
H 0.211 2.430 -3.378
H -0.082 3.105 -1.764
H -1.509 0.666 -2.954
H -2.262 1.862 -1.877

FCC#COc1ccccc1

0.753 eV higher:
18
positions
F 0.624 1.115 4.502
C -0.608 0.810 3.943
C -0.597 1.007 2.502
C -0.606 1.164 1.407
O -0.639 1.422 0.033
C -0.160 0.437 -0.833
C -0.278 0.732 -2.181
C 0.182 -0.192 -3.109
C 0.750 -1.391 -2.686
C 0.857 -1.661 -1.328
C 0.401 -0.745 -0.383
H -0.832 -0.225 4.192
H -1.349 1.457 4.409
H -0.724 1.669 -2.483
H 0.095 0.026 -4.164
H 1.108 -2.107 -3.410
H 1.298 -2.588 -0.992
H 0.483 -0.942 0.676

Relaxed:
18
positions
F 0.624 1.115 4.502
C -0.608 0.810 3.943
C -0.597 1.007 2.502
C -0.606 1.177 1.311
O -0.639 1.422 0.033
C -0.160 0.437 -0.833
C -0.278 0.732 -2.181
C 0.182 -0.192 -3.109
C 0.750 -1.391 -2.686
C 0.857 -1.661 -1.328
C 0.401 -0.745 -0.383
H -0.832 -0.225 4.192
H -1.349 1.457 4.409
H -0.724 1.669 -2.483
H 0.095 0.026 -4.164
H 1.108 -2.107 -3.410
H 1.298 -2.588 -0.992
H 0.483 -0.942 0.676